Computed electron affinities of radicals (isolated molecules, 298.15 K, machine-learned potential, ±1.9 kJ/mol)

radical	anion	electron affinity (kJ/mol)
C=C([O])Cc1cccs1	C=C([O-])Cc1cccs1	201
[C]#CC(C)=CBr	[C-]#CC(C)=CBr	319